Heats of reaction, computed (gas phase, 298.15 K, ±3 kJ/mol)

reaction	type	ΔH (kJ/mol)	Gibbs energy of reaction (kJ/mol)
CCCC(N)=O + O=C=O = CC(CC(N)=O)C(=O)O	reverse of the loss of carbon dioxide	20	69
CCC(C)C(=O)O + NC=O = CC(CC(N)=O)C(=O)O + C	reverse of the exchange of groups with methane	-40	-29
CC1C(=O)NC(=O)C1c1cccs1 + CCO = O=C1NC(=O)C(c2cccs2)C1CCO + C	reverse of the exchange of groups with methane	-17	-6
O=C1NC(=O)C(Cl)(CCO)C1c1cccs1 + Cl = O=C1NC(=O)C(c2cccs2)C1CCO + ClCl	reverse of the chlorination of a saturated carbon	114	109
O=C(OO)C1(Cl)CCCC(c2ccccc2)C1 + Cl = O=C(OO)C1CCCC(c2ccccc2)C1 + ClCl	reverse of the chlorination of a saturated carbon	113	109
O=C(OO)C1CCCC(c2cccc(Cl)c2)C1 + Cl = O=C(OO)C1CCCC(c2ccccc2)C1 + ClCl	reverse of the chlorination of the aromatic ring	123	120
C=CC=C(C(O)C(F)(F)F)C(C)(C)C = C=CC=C(C(=O)C(F)(F)F)C(C)(C)C + [H][H]	reverse of the hydrogenation of the C=O bond	83	43
C=CC1CC=CCC1(C(=O)C(F)(F)F)C(C)(C)C = C=CC=C(C(=O)C(F)(F)F)C(C)(C)C + C=CC=C	reverse of the Diels-Alder reaction with 1,3-butadiene	119	48
C#CC + COC(=O)OC[SiH3] = C#CCOC(=O)OC[SiH3] + C	reverse of the exchange of groups with methane	1	7
C#C + CCOC(=O)OC[SiH3] = C#CCOC(=O)OC[SiH3] + C	reverse of the exchange of groups with methane	-7	-6
C(=Cn1ccnn1)C1CC1 = [N-]=[N+]=NC=CC1CC1 + C#C	reverse of the addition of acetylene to the azide	263	210
CC(C)C=CN=[N+]=[N-] = [N-]=[N+]=NC=CC1CC1 + [H][H]	reverse of the opening of the three-membered ring with hydrogen	153	120
CN(C)c1ccc(C(C)(C)C)nc1[N+](=O)[O-] + O = CN(C)c1ccc(C(C)(C)C)nc1 + O[N+](=O)[O-]	reverse of the nitration of the aromatic ring with nitric acid	110	103
COc1coc(-c2ccc([N+](=O)[O-])cc2)n1 + O = COc1coc(-c2ccccc2)n1 + O[N+](=O)[O-]	reverse of the nitration of the aromatic ring with nitric acid	126	120
ClCOc1coc(-c2ccccc2)n1 + Cl = COc1coc(-c2ccccc2)n1 + ClCl	reverse of the chlorination of a saturated carbon	127	122